Computed conformers of C#CN1c2ncccc2CC[C@](Br)(OCC)[C@H]1[P@@](C)CC(=O)OC (isolated molecules, atoms numbered as in the SMILES, hydrogens last, ±0.4 kJ/mol)

| conformer | shape | relative energy (kJ/mol) |
| --- | --- | --- |
| 1 | C11-C12-O14-C15 -178°; C12-O14-C15-C16 -170°; C12-C17-P18-C19 178°; C17-P18-C20-C21 -153°; P18-C20-C21-O22 -66° | 0.00 |
| 2 | C11-C12-O14-C15 53°; C12-O14-C15-C16 161°; C12-C17-P18-C19 -170°; C17-P18-C20-C21 -171°; P18-C20-C21-O22 86° | 1.91 |
| 3 | C11-C12-O14-C15 -178°; C12-O14-C15-C16 -165°; C12-C17-P18-C19 75°; C17-P18-C20-C21 166°; P18-C20-C21-O22 -106° | 5.67 |
| 4 | C11-C12-O14-C15 52°; C12-O14-C15-C16 162°; C12-C17-P18-C19 -171°; C17-P18-C20-C21 -169°; P18-C20-C21-O22 3° | 6.13 |
| 5 | C11-C12-O14-C15 49°; C12-O14-C15-C16 170°; C12-C17-P18-C19 178°; C17-P18-C20-C21 -152°; P18-C20-C21-O22 -67° | 6.91 |